**Tautomers, computed (gas phase, 298.15 K, from a machine-learned potential, ±0.5 kcal/mol)**

{"tautomer_a": "O=C(O)CC1COC(=O)C1O", "tautomer_b": "O=C1C(C=C(O)O)COC1O", "delta_h_a_to_b_kcal_per_mol": 36.3, "delta_g_a_to_b_kcal_per_mol": 36.4}
{"tautomer_a": "O=C(O)CC1COC(=O)C1O", "tautomer_b": "OC(O)=CC1=C(O)C(O)OC1", "delta_h_a_to_b_kcal_per_mol": 38.6, "delta_g_a_to_b_kcal_per_mol": 38.5}
{"tautomer_a": "O=C(O)CC1COC(=O)C1O", "tautomer_b": "O=C1OCC(C=C(O)O)C1O", "delta_h_a_to_b_kcal_per_mol": 21.9, "delta_g_a_to_b_kcal_per_mol": 22.0}
{"tautomer_a": "O=C(O)CC1COC(=O)C1O", "tautomer_b": "OC(O)=CC1COC(O)=C1O", "delta_h_a_to_b_kcal_per_mol": 51.3, "delta_g_a_to_b_kcal_per_mol": 51.3}